# Calculated vibrations (gas phase, harmonic)

## NC(=O)[C@@H]1O[C@@H]1c1ccc(N)cc1, C9H10N2O2

Vibrational wavenumbers, cm⁻¹: 25, 57, 67, 131, 154, 256, 269, 288, 338, 364, 375, 412, 468, 480, 500, 562, 572, 608, 625, 650, 716, 746, 777, 833, 836, 844, 881, 914, 958, 962, 976, 1034, 1073, 1093, 1105, 1141, 1144, 1198, 1220, 1283, 1309, 1324, 1350, 1357, 1414, 1458, 1466, 1566, 1612, 1630, 1658, 1676, 1770, 3127, 3172, 3173, 3174, 3189, 3191, 3572, 3596, 3676, 3737
Zero-point energy: 114.6 kcal/mol
Entropy at 298.15 K (vibrations below 60 cm^-1 counted as 60): 449.0 J/(mol K)
Rotational constants (GHz): 1.582, 0.513, 0.457

## NC(=O)[C@@H]1O[C@H]1c1ccc(N)cc1, C9H10N2O2

Vibrational wavenumbers, cm⁻¹: 39, 59, 76, 115, 179, 204, 279, 286, 332, 356, 397, 416, 422, 484, 523, 554, 576, 614, 624, 648, 722, 735, 811, 828, 836, 855, 890, 912, 939, 960, 976, 1033, 1089, 1099, 1109, 1142, 1144, 1195, 1219, 1265, 1309, 1315, 1345, 1357, 1397, 1452, 1487, 1566, 1608, 1636, 1658, 1677, 1777, 3133, 3171, 3172, 3174, 3188, 3196, 3570, 3596, 3673, 3737
Zero-point energy: 114.6 kcal/mol
Entropy at 298.15 K (vibrations below 60 cm^-1 counted as 60): 450.5 J/(mol K)
Rotational constants (GHz): 2.578, 0.339, 0.332

## NC(=O)[C@@H]1O[C@@H]1c1cccs1, C7H7NO2S

Vibrational wavenumbers, cm⁻¹: 29, 74, 88, 145, 194, 269, 346, 363, 440, 486, 487, 559, 567, 607, 641, 711, 718, 764, 774, 848, 870, 878, 895, 928, 954, 1063, 1078, 1096, 1105, 1131, 1181, 1265, 1279, 1349, 1388, 1411, 1453, 1487, 1582, 1614, 1772, 3141, 3172, 3213, 3229, 3256, 3594, 3735
Zero-point energy: 83.2 kcal/mol
Entropy at 298.15 K (vibrations below 60 cm^-1 counted as 60): 415.0 J/(mol K)
Rotational constants (GHz): 1.792, 0.736, 0.618

## N[C@@H]1O[C@H]1CC(=O)O, C4H7NO3

Vibrational wavenumbers, cm⁻¹: 42, 64, 120, 255, 289, 346, 361, 498, 525, 549, 642, 666, 749, 834, 878, 918, 966, 1030, 1104, 1127, 1155, 1180, 1238, 1274, 1296, 1311, 1383, 1435, 1453, 1553, 1670, 1823, 3053, 3121, 3141, 3159, 3526, 3615, 3769
Zero-point energy: 74.5 kcal/mol
Entropy at 298.15 K (vibrations below 60 cm^-1 counted as 60): 376.0 J/(mol K)
Rotational constants (GHz): 6.267, 0.979, 0.934

## N[C@@H]1O[C@@H]1c1ccc(Cl)cc1, C8H8ClNO

Vibrational wavenumbers, cm⁻¹: 48, 71, 155, 170, 280, 308, 329, 348, 416, 431, 490, 512, 583, 639, 684, 734, 782, 792, 822, 844, 858, 888, 969, 992, 1035, 1064, 1082, 1118, 1121, 1160, 1192, 1235, 1268, 1295, 1317, 1330, 1393, 1433, 1503, 1533, 1620, 1649, 1664, 3122, 3169, 3179, 3200, 3213, 3215, 3530, 3622
Zero-point energy: 92.1 kcal/mol
Entropy at 298.15 K (vibrations below 60 cm^-1 counted as 60): 408.0 J/(mol K)
Rotational constants (GHz): 2.827, 0.453, 0.437

## NC[C@@H]1O[C@@H]1C(=O)O, C4H7NO3

Vibrational wavenumbers, cm⁻¹: 77, 124, 212, 250, 317, 361, 401, 476, 608, 678, 767, 780, 861, 883, 940, 967, 1004, 1038, 1084, 1132, 1161, 1208, 1278, 1329, 1343, 1392, 1435, 1472, 1505, 1523, 1646, 1813, 3030, 3088, 3124, 3134, 3174, 3517, 3606
Zero-point energy: 75.4 kcal/mol
Entropy at 298.15 K (vibrations below 60 cm^-1 counted as 60): 357.7 J/(mol K)
Rotational constants (GHz): 3.466, 1.703, 1.365